**Reaction enthalpies from bond strengths, calculated (isolated molecules, 298.15 K, bond dissociation enthalpies in kJ/mol, ±2 kJ/mol)**

C=Cc1nccc(CO)n1 + OO -> O + C=C(O)c1nccc(CO)n1; broken H-C in C=Cc1nccc(CO)n1 470.2, O-O in OO 209.5; formed H-O in O 496.4, C-O in C=C(O)c1nccc(CO)n1 480.8; ΔH 679.7 - 977.2 = -297.5 kJ/mol

CCc1cccnc1C#N + CCl -> C + N#Cc1ncccc1CCCl; broken H-C in CCc1cccnc1C#N 428.4, C-Cl in CCl 349.7; formed H-C in C 438.0, C-Cl in N#Cc1ncccc1CCCl 358.5; ΔH 778.1 - 796.5 = -18.4 kJ/mol

CCNCC=O + BrBr -> CCNCBr + O=CBr; broken C-C in CCNCC=O 317.3, Br-Br in BrBr 192.5; formed C-Br in CCNCBr 288.3, C-Br in O=CBr 283.1; ΔH 509.8 - 571.4 = -61.6 kJ/mol